Geometry and vibrations, calculated (gas phase, Å, at the energy minimum)

**C=C(CO/C=C/C(=O)O)C(C)C, C9H14O3**

26
C=C(CO/C=C/C(=O)O)C(C)C
H -2.9204 1.4108 -2.6875
H 0.9381 -2.9639 0.1305
C 0.0344 0.1462 0.7422
H 4.7926 -2.9281 2.2916
H -3.6036 1.1945 -1.0770
C 1.0356 -1.9694 0.5439
H -1.6470 1.5751 2.1903
O 4.1687 -2.1960 2.2131
C 3.1457 -2.6650 1.4617
H -0.4945 1.2545 -3.0977
H 0.6202 0.7079 -1.8531
H 0.0689 0.1260 1.8326
C -0.2727 1.3053 -2.0324
H -0.0492 2.3433 -1.7817
H -2.6288 2.6223 -1.4427
O -0.0084 -1.1947 0.2441
H 0.9489 0.6199 0.3740
O 3.1309 -3.7937 1.0324
C -1.9041 1.5747 1.1398
C 2.1187 -1.6404 1.2655
C -1.1821 0.8775 0.2601
H -2.7587 2.1631 0.8427
H 2.2761 -0.6724 1.7102
C -2.7319 1.5514 -1.6241
C -1.4699 0.8049 -1.2204
H -1.6072 -0.2537 -1.4581

Vibrational wavenumbers, cm⁻¹: 31, 40, 59, 92, 114, 155, 184, 214, 228, 287, 297, 346, 355, 385, 436, 470, 497, 565, 600, 631, 693, 718, 758, 778, 838, 920, 933, 934, 975, 981, 1001, 1005, 1010, 1040, 1122, 1135, 1153, 1193, 1264, 1271, 1278, 1293, 1344, 1345, 1382, 1403, 1410, 1413, 1420, 1464, 1498, 1499, 1508, 1516, 1526, 1680, 1700, 1792, 3023, 3032, 3033, 3038, 3079, 3107, 3112, 3118, 3120, 3154, 3210, 3242, 3246, 3778
Zero-point energy: 577.0 kJ/mol
Entropy at 298.15 K (vibrations below 60 cm^-1 counted as 60): 478.9 J/(mol K)
Rotational constants (GHz): 2.387, 0.329, 0.316

**COc1ccc(/C=C/[C@H](O)CO)cc1, C11H14O3**

28
COc1ccc(/C=C/[C@H](O)CO)cc1
C 2.5727 -0.6171 1.1630
H -0.5690 1.8320 0.6887
H -2.6535 2.6341 0.0762
O -4.3545 3.1428 -1.9075
C -1.8888 0.7208 -0.4747
C 1.4497 -2.1634 -0.3072
C 0.3897 -1.2895 -0.4265
O -4.1902 1.2384 0.0338
H -5.0571 2.7749 -1.3647
C 1.4921 0.2541 1.0303
H -2.1093 -0.1992 -1.0051
H -0.4451 -1.5656 -1.0551
H 1.4550 -3.1114 -0.8255
C 4.6696 -2.4500 1.3324
C 2.5504 -1.8334 0.4911
H 3.4092 -0.3344 1.7825
C -0.7247 0.8938 0.1634
O 3.5402 -2.7606 0.5397
C -2.9645 1.7547 -0.4962
H -3.5872 1.3042 -2.4880
H -4.0277 0.9458 0.9325
H 1.5170 1.2007 1.5548
H 5.3396 -3.2979 1.2426
H 4.3914 -2.3146 2.3787
H 5.1699 -1.5502 0.9707
C 0.3858 -0.0573 0.2457
C -3.3132 2.1905 -1.9057
H -2.4473 2.6580 -2.3698

Vibrational wavenumbers, cm⁻¹: 18, 45, 70, 71, 104, 142, 189, 210, 238, 260, 269, 305, 346, 365, 415, 428, 445, 447, 524, 531, 545, 610, 651, 730, 772, 818, 835, 855, 867, 896, 948, 977, 995, 1029, 1050, 1072, 1083, 1104, 1129, 1146, 1183, 1196, 1196, 1214, 1234, 1260, 1288, 1295, 1327, 1339, 1343, 1359, 1391, 1409, 1448, 1457, 1480, 1506, 1507, 1518, 1555, 1624, 1661, 1703, 3009, 3023, 3028, 3092, 3116, 3132, 3157, 3161, 3175, 3191, 3209, 3222, 3820, 3845
Zero-point energy: 611.3 kJ/mol
Entropy at 298.15 K (vibrations below 60 cm^-1 counted as 60): 497.7 J/(mol K)
Rotational constants (GHz): 2.821, 0.205, 0.201

**COc1ccc(/C=C\[C@H](O)CO)cc1, C11H14O3**

28
COc1ccc(/C=C\[C@H](O)CO)cc1
C -1.1576 2.3907 -0.3581
O 2.2317 3.4280 0.8541
C -2.0164 -1.1866 -0.5030
H -2.2866 -3.2948 -0.1718
H 1.5586 2.6264 -0.8758
H 0.9811 0.3628 -0.6803
O -0.3873 3.4571 1.6507
C 0.7009 -1.7181 -0.3086
H 1.8403 3.8401 1.6295
H -2.5255 1.2842 -1.4561
O 0.1082 -4.0493 0.0566
H -1.6680 3.3097 -0.6243
C -1.6315 1.2339 -0.8437
H 1.5421 -5.4145 0.3791
H 0.3051 1.6145 1.0068
H 1.7624 -1.9041 -0.2593
H 2.0277 -4.1158 -0.7320
C -0.0144 2.5712 0.5882
C -1.5862 -2.4782 -0.2719
H 0.8488 4.2005 -0.4870
C -0.2197 -2.7510 -0.1672
C -1.1099 -0.1215 -0.6177
C 1.1772 3.2446 -0.0653
H 1.9298 -3.8024 1.0189
H -1.0676 3.0279 2.1727
H -3.0772 -0.9878 -0.5854
C 1.4851 -4.3488 0.1857
C 0.2488 -0.4186 -0.5351

Vibrational wavenumbers, cm⁻¹: 36, 48, 60, 106, 130, 138, 181, 227, 256, 269, 298, 315, 333, 382, 426, 432, 465, 491, 513, 527, 570, 639, 670, 721, 762, 783, 828, 837, 859, 892, 958, 978, 1001, 1029, 1049, 1071, 1080, 1090, 1104, 1131, 1183, 1194, 1200, 1210, 1214, 1248, 1288, 1293, 1323, 1338, 1350, 1373, 1413, 1433, 1445, 1459, 1480, 1506, 1507, 1518, 1554, 1620, 1661, 1690, 3013, 3023, 3056, 3092, 3108, 3142, 3160, 3164, 3176, 3196, 3207, 3222, 3814, 3848
Zero-point energy: 612.5 kJ/mol
Entropy at 298.15 K (vibrations below 60 cm^-1 counted as 60): 491.5 J/(mol K)
Rotational constants (GHz): 1.273, 0.315, 0.270